A distorted molecule, calculated positions (Å) and forces (kcal/mol/Å, ±0.2). Atoms in the order of the SMILES, hydrogens last

**CC/N=C(/CO)OC**

Energy above the relaxed shape: 34.7 kcal/mol

atom,x (Å),y (Å),z (Å),Fx (kcal/mol/Å),Fy (kcal/mol/Å),Fz (kcal/mol/Å)
C1,-2.478,-0.964,1.593,0.0,-29.3,-60.8
C2,-1.322,-0.049,1.185,-34.3,-24.1,-49.2
N3,-0.619,-0.616,0.044,67.4,22.8,-53.6
C4,0.446,0.005,-0.478,-134.5,38.4,187.0
C5,1.145,-0.511,-1.522,78.0,-79.4,-120.3
O6,0.580,-1.794,-1.975,-22.3,39.2,44.7
O7,0.854,1.174,0.218,-29.0,-40.3,-33.0
C8,1.927,1.828,-0.354,51.6,-103.8,-49.5
H9,-3.018,-0.493,2.377,-12.0,-0.8,19.9
H10,-3.195,-1.137,0.690,27.3,12.1,35.4
H11,-2.093,-1.993,1.817,-9.3,24.3,6.0
H12,-1.691,0.920,0.912,-5.5,15.1,-1.4
H13,-0.656,0.060,1.952,39.7,9.2,51.1
H14,1.143,0.202,-2.376,2.8,-9.5,7.7
H15,2.229,-0.745,-1.285,-25.0,13.9,-1.4
H16,-0.182,-1.855,-1.300,24.9,-6.5,-29.9
H17,2.111,2.650,0.134,18.8,99.2,69.8
H18,2.863,1.161,-0.280,-26.1,23.5,-4.1
H19,1.836,2.125,-1.379,-12.4,-3.9,-18.3